## Bond lengths and angles (computed, gas phase, atoms numbered as in the SMILES, hydrogens last)

### C#CCC[SiH2]N

bond,length (Å)
C1#C2,1.206
C2-C3,1.464
C3-C4,1.538
C4-Si5,1.872
Si5-N6,1.713
C1-H7,1.062
C3-H8,1.092
C3-H9,1.091
C4-H10,1.093
C4-H11,1.091
Si5-H12,1.487
Si5-H13,1.477
N6-H14,1.007
N6-H15,1.006

angle,value (degrees)
C1-C2-C3,179.3
C2-C3-C4,113.1
C3-C4-Si5,114.6
C4-Si5-N6,110.2

### CCO[C@@]1(C#Cn2cnc(C)n2)CCSC[C@@]1(Cl)[P@](C)CC

bond,length (Å)
C1-C2,1.508
C2-O3,1.430
O3-C4,1.415
C4-C5,1.472
C5#C6,1.204
C6-N7,1.349
N7:C8,1.358
C8:N9,1.306
N9:C10,1.374
C10-C11,1.484
C10:N12,1.318
C4-C13,1.545
C13-C14,1.516
C14-S15,1.804
S15-C16,1.799
C16-C17,1.531
C17-Cl18,1.835
C17-P19,1.897
P19-C20,1.838
P19-C21,1.845
C21-C22,1.527
C17-C4,1.561
N12:N7,1.370
C1-H23,1.089
C1-H24,1.089
C1-H25,1.088
C2-H26,1.092
C2-H27,1.090
C8-H28,1.076
C11-H29,1.086
C11-H30,1.088
C11-H31,1.088
C13-H32,1.091
C13-H33,1.086
C14-H34,1.091
C14-H35,1.089
C16-H36,1.092
C16-H37,1.087
C20-H38,1.091
C20-H39,1.088
C20-H40,1.087
C21-H41,1.092
C21-H42,1.093
C22-H43,1.089
C22-H44,1.090
C22-H45,1.089

angle,value (degrees)
C1-C2-O3,106.6
C2-O3-C4,118.8
O3-C4-C5,112.5
O3-C4-C13,102.3
O3-C4-C17,112.2
C5-C4-C13,107.2
C5-C4-C17,110.0
C13-C4-C17,112.3
C4-C5-C6,175.4
C5-C6-N7,175.8
C6-N7-C8,128.0
C6-N7-N12,122.6
C8-N7-N12,109.4
N7-C8-N9,110.3

### CS(=O)(=O)C1([C@@H](O)[C@@H](CO)S(N)(=O)=O)CC1

bond,length (Å)
C1-S2,1.762
S2=O3,1.435
S2=O4,1.439
S2-C5,1.771
C5-C6,1.515
C6-O7,1.415
C6-C8,1.544
C8-C9,1.532
C9-O10,1.412
C8-S11,1.788
S11-N12,1.636
S11=O13,1.436
S11=O14,1.435
C5-C15,1.510
C15-C16,1.492
C16-C5,1.510
C1-H17,1.086
C1-H18,1.084
C1-H19,1.088
C6-H20,1.096
O7-H21,0.966
C8-H22,1.090
C9-H23,1.093
C9-H24,1.087
O10-H25,0.963
N12-H26,1.009
N12-H27,1.010
C15-H28,1.080
C15-H29,1.079
C16-H30,1.079
C16-H31,1.078

angle,value (degrees)
C1-S2-O3,107.5
C1-S2-O4,108.0
C1-S2-C5,105.6
O3-S2-O4,119.2
O3-S2-C5,107.3
O4-S2-C5,108.4
S2-C5-C6,118.6
S2-C5-C15,114.7
S2-C5-C16,114.7
C6-C5-C15,116.7
C6-C5-C16,119.1
C15-C5-C16,59.2
C5-C6-O7,106.7
C5-C6-C8,113.8

### CC[C@@H]1C[C@@H](CBr)S[C@@H]2CC[C@H](O)C[C@H]2[C@H]1C

bond,length (Å)
C1-C2,1.525
C2-C3,1.537
C3-C4,1.543
C4-C5,1.524
C5-C6,1.517
C6-Br7,1.956
C5-S8,1.841
S8-C9,1.810
C9-C10,1.526
C10-C11,1.528
C11-C12,1.524
C12-O13,1.427
C12-C14,1.523
C14-C15,1.531
C15-C16,1.539
C16-C17,1.532
C16-C3,1.542
C15-C9,1.530
C1-H18,1.088
C1-H19,1.091
C1-H20,1.089
C2-H21,1.088
C2-H22,1.095
C3-H23,1.097
C4-H24,1.089
C4-H25,1.090
C5-H26,1.091
C6-H27,1.086
C6-H28,1.085
C9-H29,1.090
C10-H30,1.092
C10-H31,1.090
C11-H32,1.093
C11-H33,1.094
C12-H34,1.095
O13-H35,0.959
C14-H36,1.089
C14-H37,1.094
C15-H38,1.095
C16-H39,1.095
C17-H40,1.087
C17-H41,1.091
C17-H42,1.090

angle,value (degrees)
C1-C2-C3,114.7
C2-C3-C4,109.8
C2-C3-C16,110.7
C4-C3-C16,113.5
C3-C4-C5,115.3
C4-C5-C6,112.0
C4-C5-S8,114.0
C6-C5-S8,104.5
C5-C6-Br7,111.4
C5-S8-C9,103.0
S8-C9-C10,109.0
S8-C9-C15,114.1
C10-C9-C15,109.5
C9-C10-C11,109.0

### CC[C@@H]1C[C@@H](CBr)S[C@H]2CC[C@H](O)C[C@@H]2[C@H]1C

bond,length (Å)
C1-C2,1.525
C2-C3,1.533
C3-C4,1.530
C4-C5,1.524
C5-C6,1.516
C6-Br7,1.952
C5-S8,1.820
S8-C9,1.819
C9-C10,1.529
C10-C11,1.522
C11-C12,1.514
C12-O13,1.422
C12-C14,1.515
C14-C15,1.535
C15-C16,1.552
C16-C17,1.530
C16-C3,1.562
C15-C9,1.539
C1-H18,1.089
C1-H19,1.088
C1-H20,1.091
C2-H21,1.090
C2-H22,1.093
C3-H23,1.094
C4-H24,1.092
C4-H25,1.094
C5-H26,1.091
C6-H27,1.084
C6-H28,1.087
C9-H29,1.096
C10-H30,1.090
C10-H31,1.094
C11-H32,1.093
C11-H33,1.093
C12-H34,1.098
O13-H35,0.959
C14-H36,1.095
C14-H37,1.088
C15-H38,1.098
C16-H39,1.096
C17-H40,1.087
C17-H41,1.087
C17-H42,1.091

angle,value (degrees)
C1-C2-C3,113.3
C2-C3-C4,109.2
C2-C3-C16,115.0
C4-C3-C16,112.1
C3-C4-C5,115.3
C4-C5-C6,113.0
C4-C5-S8,112.5
C6-C5-S8,105.8
C5-C6-Br7,111.7
C5-S8-C9,100.0
S8-C9-C10,105.5
S8-C9-C15,116.8
C10-C9-C15,111.6
C9-C10-C11,111.2

### CC[C@@H]1C[C@H](CBr)S[C@@H]2CC[C@@H](O)C[C@@H]2[C@@H]1C

bond,length (Å)
C1-C2,1.524
C2-C3,1.536
C3-C4,1.532
C4-C5,1.520
C5-C6,1.518
C6-Br7,1.950
C5-S8,1.821
S8-C9,1.815
C9-C10,1.536
C10-C11,1.522
C11-C12,1.526
C12-O13,1.426
C12-C14,1.530
C14-C15,1.525
C15-C16,1.542
C16-C17,1.531
C16-C3,1.547
C15-C9,1.547
C1-H18,1.091
C1-H19,1.089
C1-H20,1.089
C2-H21,1.092
C2-H22,1.094
C3-H23,1.098
C4-H24,1.093
C4-H25,1.091
C5-H26,1.093
C6-H27,1.084
C6-H28,1.087
C9-H29,1.093
C10-H30,1.089
C10-H31,1.094
C11-H32,1.092
C11-H33,1.089
C12-H34,1.095
O13-H35,0.959
C14-H36,1.093
C14-H37,1.093
C15-H38,1.096
C16-H39,1.096
C17-H40,1.091
C17-H41,1.087
C17-H42,1.089

angle,value (degrees)
C1-C2-C3,114.4
C2-C3-C4,109.4
C2-C3-C16,109.9
C4-C3-C16,115.0
C3-C4-C5,116.7
C4-C5-C6,112.4
C4-C5-S8,114.6
C6-C5-S8,104.7
C5-C6-Br7,112.0
C5-S8-C9,99.8
S8-C9-C10,106.4
S8-C9-C15,117.1
C10-C9-C15,111.3
C9-C10-C11,110.8